**Reaction enthalpies from bond strengths (calculated, gas phase, 298.15 K, bond dissociation enthalpies in kJ/mol, ±2 kJ/mol)**

CC(Cl)CO + bromine (BrBr) → CC(Cl)C(O)Br + hydrogen bromide (Br)
Broken: C-H in CC(Cl)CO 396.0, Br-Br in bromine (BrBr) 192.5
Formed: C-Br in CC(Cl)C(O)Br 280.1, H-Br in hydrogen bromide (Br) 364.7
ΔH = 588.5 - 644.8 = -56.3 kJ/mol

NCCC(=O)CS + hydrogen peroxide (OO) → NCCC(=O)C(O)S + water (O)
Broken: C-H in NCCC(=O)CS 348.0, O-O in hydrogen peroxide (OO) 209.5
Formed: C-O in NCCC(=O)C(O)S 336.6, H-O in water (O) 496.4
ΔH = 557.5 - 833.0 = -275.5 kJ/mol

CS(=O)(=O)CN=CCF + hydrogen peroxide (OO) → ON=CCF + CS(=O)(=O)CO
Broken: N-C in CS(=O)(=O)CN=CCF 327.5, O-O in hydrogen peroxide (OO) 209.5
Formed: N-O in ON=CCF 263.8, C-O in CS(=O)(=O)CO 406.3
ΔH = 537.0 - 670.1 = -133.1 kJ/mol

Cc1c[nH]cc1CN + hydrogen bromide (Br) → Cc1c[nH]cc1Br + methylamine (CN)
Broken: C-C in Cc1c[nH]cc1CN 425.3, Br-H in hydrogen bromide (Br) 364.7
Formed: C-Br in Cc1c[nH]cc1Br 368.1, C-H in methylamine (CN) 387.8
ΔH = 790.0 - 755.9 = 34.1 kJ/mol